Computed reaction enthalpies from bond strengths (isolated molecules, 298.15 K, bond dissociation enthalpies in kcal/mol, ±0.5 kcal/mol)

O=CN1CCC(C2CC2)C1 + [H][H] -> C1CC(C2CC2)CN1 + C=O
Broken: N-C in O=CN1CCC(C2CC2)C1 92.4, H-H in [H][H] 104.1
Formed: N-H in C1CC(C2CC2)CN1 91.3, C-H in C=O 88.1
ΔH = 196.5 - 179.4 = 17.1 kcal/mol